Bond strengths, calculated (gas phase, 298.15 K, from a machine-learned potential, ±0.02 eV)

NCCOCC=O

bond: radicals formed; bond dissociation enthalpy (eV)
N-H: [NH]CCOCC=O + hydrogen atom ([H]); 4.385
C-H: NC[CH]OCC=O + hydrogen atom ([H]); 4.174
C-H: N[CH]COCC=O + hydrogen atom ([H]); 3.945
C-H: NCCOC[C]=O + hydrogen atom ([H]); 3.846
C-O: [CH2]CN + [O]CC=O; 3.786
C-N: amino radical ([NH2]) + [CH2]COCC=O; 3.779
C-H: NCCO[CH]C=O + hydrogen atom ([H]); 3.594
C-C: [CH2]N + [CH2]OCC=O; 3.501
C-C: [CH2]OCCN + formyl radical ([CH]=O); 3.402
C-O: NCC[O] + [CH2]C=O; 3.334

O=C(O)CNS(=O)(=O)Cc1ccccc1

C-H: O=C(O)CNS(=O)(=O)Cc1[c]cccc1 + hydrogen atom ([H]); 4.918
C-H: O=C(O)CNS(=O)(=O)Cc1cc[c]cc1 + hydrogen atom ([H]); 4.902
C-H: O=C(O)CNS(=O)(=O)Cc1c[c]ccc1 + hydrogen atom ([H]); 4.895
O-H: [O]C(=O)CNS(=O)(=O)Cc1ccccc1 + hydrogen atom ([H]); 4.827
C-O: O=[C]CNS(=O)(=O)Cc1ccccc1 + hydroxyl radical ([OH]); 4.795
C-C: [CH2]S(=O)(=O)NCC(=O)O + phenyl radical ([c]1ccccc1); 4.622
N-H: O=C(O)C[N]S(=O)(=O)Cc1ccccc1 + hydrogen atom ([H]); 4.553
C-H: O=C(O)CNS(=O)(=O)[CH]c1ccccc1 + hydrogen atom ([H]); 4.050
C-C: O=[C]O + [CH2]NS(=O)(=O)Cc1ccccc1; 3.852
C-N: [CH2]C(=O)O + [NH]S(=O)(=O)Cc1ccccc1; 3.702
C-H: O=C(O)[CH]NS(=O)(=O)Cc1ccccc1 + hydrogen atom ([H]); 3.689
N-S: [NH]CC(=O)O + O=[S](=O)Cc1ccccc1; 3.264
C-S: O=C(O)CN[S](=O)=O + benzyl radical ([CH2]c1ccccc1); 2.784

O=CC=CC(O)C1CO1

C-H: O=CC=[C]C(O)C1CO1 + hydrogen atom ([H]); 4.798
C-H: O=C[C]=CC(O)C1CO1 + hydrogen atom ([H]); 4.787
O-H: [O]C(C=CC=O)C1CO1 + hydrogen atom ([H]); 4.768
C-H: O=CC=CC(O)C1[CH]O1 + hydrogen atom ([H]); 4.546
C-H: O=CC=CC(O)[C]1CO1 + hydrogen atom ([H]); 4.517
C-C: formyl radical ([CH]=O) + [CH]=CC(O)C1CO1; 4.260
C-C: [CH]=CC=O + O[CH]C1CO1; 4.164
C-H: O=[C]C=CC(O)C1CO1 + hydrogen atom ([H]); 3.954
C-O: O=CC=C[CH]C1CO1 + hydroxyl radical ([OH]); 3.412
C-H: O=CC=C[C](O)C1CO1 + hydrogen atom ([H]); 3.229
C-C: O=CC=C[CH]O + [CH]1CO1; 2.879

Oc1ccnc(OC2CCNC3NCCC32)c1

C-H: Oc1[c]cnc(OC2CCNC3NCCC32)c1 + hydrogen atom ([H]); 5.023
C-H: Oc1[c]c(OC2CCNC3NCCC32)ncc1 + hydrogen atom ([H]); 5.008
C-O: hydroxyl radical ([OH]) + [c]1ccnc(OC2CCNC3NCCC32)c1; 4.900
C-H: Oc1c[c]nc(OC2CCNC3NCCC32)c1 + hydrogen atom ([H]); 4.691
C-O: Oc1c[c]ncc1 + [O]C1CCNC2NCCC12; 4.573
C-H: Oc1ccnc(OC2[CH]CNC3NCCC32)c1 + hydrogen atom ([H]); 4.404
C-H: Oc1ccnc(OC2CCNC3NC[CH]C32)c1 + hydrogen atom ([H]); 4.251
C-H: Oc1ccnc(OC2CCNC3NCC[C]32)c1 + hydrogen atom ([H]); 4.245
C-H: Oc1ccnc(O[C]2CCNC3NCCC23)c1 + hydrogen atom ([H]); 4.240
N-H: Oc1ccnc(OC2CC[N]C3NCCC32)c1 + hydrogen atom ([H]); 4.142
O-H: [O]c1ccnc(OC2CCNC3NCCC32)c1 + hydrogen atom ([H]); 4.136
N-H: Oc1ccnc(OC2CCNC3[N]CCC32)c1 + hydrogen atom ([H]); 4.122
C-H: Oc1ccnc(OC2C[CH]NC3NCCC32)c1 + hydrogen atom ([H]); 3.977
C-H: Oc1ccnc(OC2CCNC3N[CH]CC32)c1 + hydrogen atom ([H]); 3.949
C-H: Oc1ccnc(OC2CCN[C]3NCCC32)c1 + hydrogen atom ([H]); 3.934
C-O: [O]c1cc(O)ccn1 + [CH]1CCNC2NCCC12; 3.334